## Conformers (computed, isolated molecules, atoms numbered as in the SMILES, hydrogens last, ±0.1 kcal/mol)

### COC(=O)c1cc(C(C)C)cc(C(C)C)n1

conformer  shape                                                                       relative energy (kcal/mol)
1          C1-O2-C3-O4 0°; O2-C3-C5-C6 -180°; C6-C7-C8-C9 -62°; C11-C12-C13-C14 -120°  0.00
2          C1-O2-C3-O4 0°; O2-C3-C5-C6 180°; C6-C7-C8-C9 118°; C11-C12-C13-C14 -120°   0.14
3          C1-O2-C3-O4 0°; O2-C3-C5-C6 180°; C6-C7-C8-C9 62°; C11-C12-C13-C14 -62°     0.91
4          C1-O2-C3-O4 0°; O2-C3-C5-C6 -180°; C6-C7-C8-C9 119°; C11-C12-C13-C14 62°    1.06

### CN(C)[C@@H](CN)CC(N)=O

conformer  shape                                                                                                                       relative energy (kcal/mol)
1          C1-N2-C4-C5 -175°; N2-C4-C5-N6 64°; C4-C5-N6-H20 -167°; N2-C4-C7-C8 -171°; C4-C7-C8-N9 95°; hydrogen bond N9-H···N6 2.26 Å  0.00
2          C1-N2-C4-C5 45°; N2-C4-C5-N6 172°; C4-C5-N6-H20 55°; N2-C4-C7-C8 -74°; C4-C7-C8-N9 61°; hydrogen bond N9-H···N2 2.13 Å      0.83
3          C1-N2-C4-C5 -51°; N2-C4-C5-N6 -164°; C4-C5-N6-H20 -172°; N2-C4-C7-C8 68°; C4-C7-C8-N9 -41°; hydrogen bond N9-H···N2 2.04 Å  1.30
4          C1-N2-C4-C5 -74°; N2-C4-C5-N6 -176°; C4-C5-N6-H20 58°; N2-C4-C7-C8 -78°; C4-C7-C8-N9 -76°; hydrogen bond N9-H···N6 2.10 Å   1.79
5          C1-N2-C4-C5 -44°; N2-C4-C5-N6 -60°; C4-C5-N6-H20 -163°; N2-C4-C7-C8 70°; C4-C7-C8-N9 -49°; hydrogen bond N9-H···N2 2.04 Å   2.11

### OCC[C@@H]1CC[C@@H]1Oc1ccccc1

conformer  shape                                                                                         relative energy (kcal/mol)
1          H15-O1-C2-C3 -62°; O1-C2-C3-C4 -62°; C2-C3-C4-C5 -80°; C6-C7-O8-C9 -179°; C7-O8-C9-C10 -179°  0.00
2          H15-O1-C2-C3 -180°; O1-C2-C3-C4 -62°; C2-C3-C4-C5 -76°; C6-C7-O8-C9 178°; C7-O8-C9-C10 7°     0.21
3          H15-O1-C2-C3 -26°; O1-C2-C3-C4 -51°; C2-C3-C4-C5 -167°; C6-C7-O8-C9 72°; C7-O8-C9-C10 2°      0.23
4          H15-O1-C2-C3 -179°; O1-C2-C3-C4 -62°; C2-C3-C4-C5 -66°; C6-C7-O8-C9 78°; C7-O8-C9-C10 179°    1.15
5          H15-O1-C2-C3 65°; O1-C2-C3-C4 63°; C2-C3-C4-C5 -177°; C6-C7-O8-C9 71°; C7-O8-C9-C10 -176°     1.29

### O=C=C(CCF)c1cccs1

conformer  shape                                                 relative energy (kcal/mol)
1          C2-C3-C4-C5 110°; C3-C4-C5-F6 -67°; C2-C3-C7-C8 -33°  0.00
2          C2-C3-C4-C5 105°; C3-C4-C5-F6 173°; C2-C3-C7-C8 176°  0.30
3          C2-C3-C4-C5 90°; C3-C4-C5-F6 65°; C2-C3-C7-C8 -162°   1.35
4          C2-C3-C4-C5 0°; C3-C4-C5-F6 180°; C2-C3-C7-C8 -1°     1.85

### CCC/N=C/CC(C)C

conformer  shape                                                                      relative energy (kcal/mol)
1          C1-C2-C3-N4 177°; C2-C3-N4-C5 120°; N4-C5-C6-C7 120°; C5-C6-C7-C8 -64°     0.00
2          C1-C2-C3-N4 -61°; C2-C3-N4-C5 -120°; N4-C5-C6-C7 -117°; C5-C6-C7-C8 -172°  0.16
3          C1-C2-C3-N4 62°; C2-C3-N4-C5 122°; N4-C5-C6-C7 11°; C5-C6-C7-C8 -168°      0.28
4          C1-C2-C3-N4 -175°; C2-C3-N4-C5 -118°; N4-C5-C6-C7 10°; C5-C6-C7-C8 70°     0.33
5          C1-C2-C3-N4 -71°; C2-C3-N4-C5 116°; N4-C5-C6-C7 101°; C5-C6-C7-C8 55°      0.75

### CCC/N=C\CC(C)C

conformer  shape                                                                   relative energy (kcal/mol)
1          C1-C2-C3-N4 65°; C2-C3-N4-C5 -148°; N4-C5-C6-C7 115°; C5-C6-C7-C8 -65°  0.00
2          C1-C2-C3-N4 -68°; C2-C3-N4-C5 116°; N4-C5-C6-C7 -147°; C5-C6-C7-C8 64°  0.10
3          C1-C2-C3-N4 -69°; C2-C3-N4-C5 111°; N4-C5-C6-C7 109°; C5-C6-C7-C8 -67°  0.11
4          C1-C2-C3-N4 -65°; C2-C3-N4-C5 179°; N4-C5-C6-C7 114°; C5-C6-C7-C8 171°  0.27
5          C1-C2-C3-N4 175°; C2-C3-N4-C5 91°; N4-C5-C6-C7 113°; C5-C6-C7-C8 -67°   0.31